Reaction energies, computed (isolated molecules, 298.15 K, machine-learned potential, ±0.8 kcal/mol)

reaction: reaction enthalpy (kcal/mol)
- CC(=O)OCC(C)N + toluene, Cc1ccccc1 = CC(=O)OCC(N)Cc1ccccc1 + methane, C: -3.0
- CC(=O)OCC(N)Cc1cccc(Cl)c1 + hydrogen chloride, Cl = CC(=O)OCC(N)Cc1ccccc1 + chlorine, ClCl: 29.3
- CC(N)Cc1ccccc1 + methyl acetate, COC(C)=O = CC(=O)OCC(N)Cc1ccccc1 + methane, C: -4.8
- CC(=O)OCC(N)Cc1ccc(Cl)cc1 + hydrogen chloride, Cl = CC(=O)OCC(N)Cc1ccccc1 + chlorine, ClCl: 29.9